Distorted molecules: calculated positions (Å) and forces (eV/Å, ±0.009); atoms in the order of the SMILES, hydrogens last

C#CCc1ccc(OC(C)=O)s1:

Energy above the relaxed shape: 0.335 eV

atom x y z Fx Fy Fz
C1 -2.818 3.338 2.270 0.583 0.174 -0.515
C2 -1.913 3.274 1.476 0.508 -0.488 -0.593
C3 -0.812 3.055 0.493 -2.429 -0.496 -0.375
C4 -0.531 1.579 0.282 0.887 1.091 -0.011
C5 -0.980 0.504 0.964 0.047 -0.264 -0.888
C6 -0.440 -0.723 0.481 -0.050 -1.584 0.420
C7 0.457 -0.557 -0.512 1.105 1.380 -0.988
O8 1.265 -1.378 -1.298 -1.065 0.306 0.984
C9 1.403 -2.693 -0.915 1.228 1.516 -1.682
C10 2.325 -3.310 -1.895 -0.827 -2.833 -0.490
O11 0.906 -3.171 0.030 -0.998 -0.982 1.633
S12 0.699 1.162 -0.881 -0.617 -0.905 0.293
H13 -3.597 3.531 2.936 -0.579 0.018 0.529
H14 -1.134 3.516 -0.470 0.330 -0.263 0.603
H15 0.018 3.585 0.856 1.371 0.565 0.283
H16 -1.752 0.555 1.685 -0.470 0.098 0.664
H17 -0.666 -1.724 0.858 -0.076 0.658 -0.067
H18 2.457 -4.400 -1.597 -0.116 1.397 -0.508
H19 1.871 -3.265 -2.909 0.344 -0.008 0.669
H20 3.271 -2.839 -1.923 0.824 0.616 0.038

N#C[C@@H](CN)C1CCC1:

Energy above the relaxed shape: 0.418 eV

atom x y z Fx Fy Fz
N1 2.304 1.640 0.152 -4.164 -1.329 0.081
C2 1.151 1.301 0.179 5.453 2.005 -0.227
C3 -0.227 0.955 0.181 -1.679 -0.753 1.271
C4 -0.939 1.404 -1.090 0.193 0.218 -0.619
N5 -0.859 2.825 -1.415 1.404 0.404 0.005
C6 -0.364 -0.562 0.394 -0.595 -0.684 0.555
C7 0.366 -1.553 -0.572 -1.816 -0.325 0.975
C8 0.594 -2.496 0.641 -3.066 1.602 0.268
C9 0.378 -1.259 1.597 -0.079 -0.137 -1.272
H10 -0.700 1.445 1.067 0.326 -0.162 -0.544
H11 -0.463 0.866 -1.904 -0.061 -0.120 -0.246
H12 -1.993 1.083 -1.073 0.397 0.209 0.188
H13 -1.253 3.369 -0.658 0.012 0.092 -0.023
H14 0.149 3.145 -1.515 -1.739 -0.702 0.224
H15 -1.460 -0.799 0.485 0.925 0.152 -0.320
H16 -0.247 -1.930 -1.395 0.381 0.062 0.008
H17 1.280 -1.136 -0.893 1.035 0.452 -0.575
H18 -0.274 -3.180 0.768 0.711 0.285 -0.178
H19 1.485 -2.999 0.672 2.126 -1.290 0.228
H20 1.309 -0.739 1.778 0.277 0.017 0.175
H21 -0.167 -1.408 2.523 -0.043 0.005 0.024

C=CCCC(=O)C(=O)CS:

Energy above the relaxed shape: 0.259 eV

atom x y z Fx Fy Fz
C1 2.731 -0.191 -2.805 -0.088 -1.220 -1.857
C2 2.396 0.243 -1.623 -0.814 -0.001 1.869
C3 1.404 -0.467 -0.720 1.883 0.414 0.905
C4 0.262 0.434 -0.364 -1.605 -0.561 -2.047
C5 -0.733 -0.222 0.533 -0.681 -0.848 0.715
O6 -0.652 -1.369 0.957 0.127 0.893 -0.454
C7 -1.990 0.605 0.931 0.818 -0.173 -0.220
O8 -2.186 1.662 0.386 -0.211 0.253 -0.067
C9 -2.862 0.024 1.999 -1.314 -0.818 -0.641
S10 -2.059 0.122 3.600 0.173 0.009 0.363
H11 2.331 -1.102 -3.290 0.066 0.560 0.657
H12 3.409 0.344 -3.419 0.622 0.457 -0.362
H13 2.851 1.144 -1.212 -0.095 -0.087 -0.169
H14 1.094 -1.385 -1.170 -0.422 -0.501 -0.358
H15 1.946 -0.765 0.220 -0.507 0.254 -0.708
H16 -0.295 0.761 -1.324 0.689 -0.453 1.453
H17 0.564 1.344 0.080 0.442 1.089 0.556
H18 -3.790 0.639 2.043 0.708 -0.485 0.081
H19 -3.131 -1.043 1.744 0.304 1.156 0.368
H20 -1.216 -0.907 3.436 -0.097 0.061 -0.083

CC(C)/C=C\[C@@H]1C[C@H]1N(C)C:

Energy above the relaxed shape: 6.572 eV

atom x y z Fx Fy Fz
C1 2.910 1.137 -2.333 -2.584 -0.529 -4.592
C2 1.485 1.101 -1.652 3.332 0.432 0.895
C3 0.824 2.430 -1.945 1.766 1.231 0.962
C4 0.706 -0.158 -2.005 1.233 3.180 -0.637
C5 0.282 -1.004 -1.065 -2.963 -0.699 -5.229
C6 0.237 -0.953 0.347 1.227 4.100 -0.328
C7 0.132 -2.188 0.960 -0.974 -3.280 4.432
C8 -1.174 -1.315 1.096 7.033 -0.835 -2.333
N9 -1.329 -0.588 2.213 -4.505 2.109 1.798
C10 -2.097 0.712 1.909 16.798 -0.925 4.119
C11 -2.313 -1.341 3.040 15.252 1.872 7.686
H12 3.488 2.000 -2.212 0.750 1.289 1.115
H13 2.761 1.253 -3.578 0.048 -0.579 2.898
H14 3.481 0.245 -2.249 0.435 -0.704 0.440
H15 1.806 1.131 -0.584 -0.726 -0.365 -0.376
H16 -0.075 2.496 -1.369 -0.600 0.534 0.171
H17 1.530 3.376 -1.814 -1.378 -2.090 0.347
H18 0.648 2.457 -2.969 -0.928 0.088 -1.941
H19 0.488 -0.103 -3.131 0.046 -1.097 1.799
H20 -0.414 -1.682 -1.691 0.909 -0.035 1.950
H21 0.933 -0.072 0.752 -1.850 -2.236 -0.304
H22 0.069 -3.187 0.527 -0.019 0.669 -0.749
H23 0.689 -2.300 1.899 -0.439 0.161 -0.084
H24 -1.863 -1.502 0.388 -2.707 -0.618 -2.055
H25 -2.124 1.170 2.779 -0.690 2.297 3.987
H26 -1.390 1.295 1.273 -0.294 -0.176 0.429
H27 -2.816 0.685 1.451 -14.150 -1.471 -8.257
H28 -3.087 -1.658 2.743 -10.960 -3.605 -4.644
H29 -2.266 -0.823 4.038 -1.033 -0.437 -0.971
H30 -1.609 -2.305 3.318 -2.030 1.722 -0.531